Geometry, computed (isolated molecules, Å, at the energy minimum)

19
C6H10O3
H -1.449 0.150 2.353
O 1.600 -2.322 -0.251
H -1.355 0.955 -0.888
H -0.801 1.619 1.640
C 0.465 -0.139 1.383
O 0.701 -1.326 -2.043
C -0.528 0.705 2.171
H -1.208 -0.745 -2.565
H -0.116 0.995 3.135
H 1.399 0.404 1.229
C -0.085 -0.579 0.039
H 0.114 0.326 -3.108
C -0.257 -0.287 -2.292
O 0.639 1.499 -1.043
H -1.013 -1.141 0.194
H 0.731 -1.035 1.943
H 0.683 1.931 -0.187
C -0.368 0.504 -1.000
C 0.848 -1.515 -0.710

Structure: CC[C@@H]1C(=O)OC[C@@H]1O

19
C6H10O3
C 0.312 -0.182 0.609
C -1.912 1.026 0.257
H -1.397 1.971 0.092
H -1.604 -0.845 1.290
C 1.172 1.061 0.478
H -0.532 -2.490 -0.725
O 0.385 -2.221 -0.798
C 1.852 -0.380 -1.164
H 2.579 -1.083 -0.757
H 2.001 -0.273 -2.233
H -2.867 1.247 0.732
H 0.843 -0.841 1.305
O 1.146 2.051 1.148
H -2.128 0.579 -0.713
H -0.973 0.557 2.128
H -0.278 -0.378 -1.462
O 2.034 0.910 -0.561
C -1.084 0.104 1.142
C 0.448 -0.811 -0.770

Structure: CC[C@@H]1C(=O)OC[C@H]1O

13
C4H7NO
H 0.871 0.887 1.947
H -0.860 0.496 1.488
C -0.654 0.970 -1.143
N -0.268 -1.727 0.111
H -1.211 -1.380 -0.016
H -0.430 1.497 -2.085
C 0.189 0.472 1.223
C 0.625 -0.656 0.389
H 1.655 -0.967 0.480
H 1.389 1.290 -0.488
C 0.475 0.771 -0.238
H -0.003 -2.210 -0.736
O -1.779 0.556 -0.931

Structure: N[C@@H]1C[C@@H]1C=O

29
C12H15NO
H 0.109 1.087 -3.536
C 0.879 -0.365 0.990
C -1.492 -0.655 -1.136
C -2.777 -0.261 -1.491
H -3.629 -0.637 -0.939
N -3.051 0.569 -2.498
H -1.351 -1.358 -0.328
H 1.049 3.526 0.514
H -2.240 1.688 -4.019
C 0.962 2.452 0.570
H 1.732 -2.047 1.975
C 0.995 -0.501 -1.549
H 0.228 -2.389 1.142
C -0.403 -0.164 -1.856
O 1.697 0.493 1.792
C 1.662 1.819 1.512
H -0.099 0.106 0.866
C 1.547 -0.587 -0.333
H 1.640 -0.636 -2.409
C -0.689 0.684 -2.928
H -0.112 -2.397 3.628
H 2.306 2.355 2.194
C -2.008 1.022 -3.199
C 0.732 -1.658 1.777
H 2.605 -0.811 -0.262
H 0.320 1.958 -0.142
C -0.034 -1.461 3.077
H -1.044 -1.102 2.879
H 0.466 -0.731 3.710

Structure: C=CO[C@@H](/C=C\c1ccncc1)CC

8
C3HBrClNS
S -1.552 -0.484 -0.322
Cl -0.000 -2.998 -0.626
C -0.711 0.951 0.098
N 0.996 -0.630 0.010
C 0.613 0.666 0.226
H -1.208 1.896 0.225
Br 1.915 1.928 0.676
C -0.052 -1.329 -0.285

Structure: Clc1nc(Br)cs1